Computed forces (±0.2 kcal/mol/Å), one bond to hydrogen stretched or pressed. Atoms in the order of the SMILES, hydrogens last

molecule,bond,relaxed length (Å),length (Å),"force on H, away from its neighbour (kcal/mol/Å)",energy above the relaxed shape (kcal/mol)
C#C[C@@H]1C[C@H]1[Si](C)(C)C,C9–H23,1.092,1.200,-60.8,3.7
F/N=C/C=C/Br,C3–H7,1.085,1.193,-63.2,3.8
CC(=O)C[C@@H]1CS1,C6–H14,1.079,1.404,-108.2,23.8
C/N=C(/Cc1ccc(Cl)cc1)C(C)(C)C,C14–H28,1.091,1.200,-60.5,3.7